Computed forces (±0.009 eV/Å), one bond to hydrogen stretched or pressed. Atoms in the order of the SMILES, hydrogens last

molecule                               bond     relaxed length (Å)  length (Å)  force on H, away from its neighbour (eV/Å)  energy above the relaxed shape (eV)
C=C[C@@H](O/C=C\[N+](=O)[O-])C(N)=O    C6–H18   1.074               1.397       -5.057                                      1.094
N#Cc1ccc(COCOCC=O)cc1                  C9–H20   1.091               1.201       -2.604                                      0.160
NCCO[SiH2]C(F)F                        C3–H14   1.095               1.424       -4.161                                      0.936
C[Si](C)(C)c1ccc(CN)o1                 C1–H13   1.090               1.309       -3.938                                      0.527
CS(=O)(=O)[C@@H]1NC(=O)[C@H]1c1ccccc1  C14–H25  1.081               0.951       6.677                                       0.380
CC=C=CCc1ccco1                         C5–H16   1.090               1.200       -2.621                                      0.159
C=C[C@@H](NC(C)=O)OC(=O)C[S@@](C)=O    C11–H24  1.086               0.956       6.528                                       0.375